Geometry, calculated (isolated molecules, Å, at the energy minimum)

COc1ccc(C(=C=O)Cc2cccs2)cc1, C14H12O2S:

29
COc1ccc(C(=C=O)Cc2cccs2)cc1
C 1.085 0.696 -4.481
O 0.743 1.771 -3.630
C 0.654 1.495 -2.301
C 0.867 0.245 -1.736
C 0.743 0.078 -0.354
C 0.411 1.141 0.478
C 0.290 0.945 1.933
C 0.024 1.971 2.721
O -0.207 2.873 3.419
C 0.455 -0.407 2.589
C -0.620 -1.389 2.219
C -0.496 -2.735 2.018
C -1.736 -3.369 1.726
C -2.776 -2.486 1.710
S -2.255 -0.888 2.042
C 0.197 2.396 -0.115
C 0.317 2.573 -1.478
H 1.112 1.104 -5.485
H 2.065 0.288 -4.227
H 0.339 -0.100 -4.431
H 1.123 -0.608 -2.344
H 0.897 -0.909 0.059
H 0.476 -0.277 3.672
H 1.422 -0.832 2.309
H 0.451 -3.252 2.076
H -1.848 -4.425 1.532
H -3.815 -2.685 1.508
H -0.069 3.246 0.501
H 0.152 3.540 -1.931

Rotational constants (GHz): 0.600, 0.273, 0.211

COc1ccc(CC(=C=O)C(C)C)cc1, C13H16O2:

31
COc1ccc(CC(=C=O)C(C)C)cc1
C 1.136 4.433 -1.981
O 1.641 3.132 -2.201
C 0.865 2.095 -1.786
C -0.376 2.234 -1.178
C -1.077 1.090 -0.786
C -0.567 -0.182 -0.991
C -1.320 -1.411 -0.542
C -0.542 -2.209 0.482
C -0.275 -3.473 0.238
O -0.039 -4.595 0.016
C -0.054 -1.555 1.758
C 0.810 -2.495 2.589
C -1.224 -1.029 2.585
C 0.684 -0.299 -1.606
C 1.393 0.818 -2.003
H 1.884 5.116 -2.368
H 0.985 4.623 -0.916
H 0.195 4.586 -2.512
H -0.806 3.207 -0.999
H -2.042 1.207 -0.308
H -1.545 -2.044 -1.403
H -2.281 -1.105 -0.122
H 0.560 -0.699 1.458
H 1.668 -2.855 2.022
H 1.179 -1.985 3.477
H 0.232 -3.361 2.918
H -1.865 -1.853 2.902
H -0.856 -0.518 3.475
H -1.830 -0.321 2.021
H 1.107 -1.284 -1.764
H 2.359 0.733 -2.478

Rotational constants (GHz): 1.223, 0.282, 0.265

COc1ccc(CC(=C=O)C(N)=O)cc1, C11H11NO3:

26
COc1ccc(CC(=C=O)C(N)=O)cc1
C 0.289 -2.950 3.276
O 0.970 -1.764 2.917
C 0.728 -1.268 1.677
C -0.134 -1.842 0.751
C -0.303 -1.233 -0.495
C 0.369 -0.066 -0.833
C 0.178 0.572 -2.190
C -0.124 2.052 -2.132
C 0.702 2.925 -2.693
O 1.445 3.660 -3.184
C -1.323 2.664 -1.527
N -2.163 1.789 -0.896
O -1.564 3.856 -1.622
C 1.229 0.498 0.116
C 1.411 -0.092 1.351
H 0.606 -3.181 4.287
H 0.556 -3.775 2.613
H -0.793 -2.805 3.258
H -0.677 -2.747 0.976
H -0.976 -1.687 -1.212
H 1.076 0.422 -2.792
H -0.632 0.061 -2.714
H -1.794 0.925 -0.538
H -2.898 2.225 -0.366
H 1.749 1.418 -0.117
H 2.074 0.341 2.088

Rotational constants (GHz): 1.369, 0.283, 0.267